## Conformers (computed, isolated molecules, atoms numbered as in the SMILES, hydrogens last, from a machine-learned potential, ±0.1 kcal/mol)

### C1CC[C@H]2CCC[C@@H](CO[C@H]3CCNC3)[C@H]2CC1

conformer	shape	relative energy (kcal/mol)
1	C7-C8-C9-O10 48°; C8-C9-O10-C11 180°; C9-O10-C11-C12 78°; C3 on C4 equatorial; C9 on C8 equatorial; C17 on C16 axial	0.00
2	C7-C8-C9-O10 47°; C8-C9-O10-C11 175°; C9-O10-C11-C12 76°; C3 on C4 equatorial; C9 on C8 equatorial; C17 on C16 axial	0.12
3	C7-C8-C9-O10 -65°; C8-C9-O10-C11 -71°; C9-O10-C11-C12 105°; C3 on C4 equatorial; C9 on C8 equatorial; C17 on C16 axial	0.73
4	C7-C8-C9-O10 -65°; C8-C9-O10-C11 -73°; C9-O10-C11-C12 101°; C3 on C4 equatorial; C9 on C8 equatorial; C17 on C16 axial	0.76
5	C7-C8-C9-O10 -66°; C8-C9-O10-C11 -68°; C9-O10-C11-C12 -31°; C3 on C4 equatorial; C9 on C8 equatorial; C17 on C16 axial	5.28

### C1CC[C@H]2CCC[C@]2(OC[C@@H]2CC[C@@H]3N[C@@H]3C2)CC1

conformer	shape	relative energy (kcal/mol)
1	C7-C8-O9-C10 -68°; C8-O9-C10-C11 165°; O9-C10-C11-C12 -67°	0.00
2	C7-C8-O9-C10 -67°; C8-O9-C10-C11 173°; O9-C10-C11-C12 -64°	0.12
3	C7-C8-O9-C10 -64°; C8-O9-C10-C11 116°; O9-C10-C11-C12 178°	0.94
4	C7-C8-O9-C10 -50°; C8-O9-C10-C11 -168°; O9-C10-C11-C12 61°	2.22
5	C7-C8-O9-C10 58°; C8-O9-C10-C11 -166°; O9-C10-C11-C12 60°	2.67

### C1CC[C@H]2CCC[C@@]2(OC[C@H]2CC[C@H]3N[C@@H]3C2)CC1

conformer	shape	relative energy (kcal/mol)
1	C7-C8-O9-C10 173°; C8-O9-C10-C11 159°; O9-C10-C11-C12 -63°	0.00
2	C7-C8-O9-C10 -174°; C8-O9-C10-C11 123°; O9-C10-C11-C12 57°	1.73
3	C7-C8-O9-C10 -72°; C8-O9-C10-C11 166°; O9-C10-C11-C12 59°	2.17
4	C7-C8-O9-C10 -167°; C8-O9-C10-C11 -168°; O9-C10-C11-C12 -64°	5.86
5	C7-C8-O9-C10 71°; C8-O9-C10-C11 -166°; O9-C10-C11-C12 61°	5.99

### C1CC[C@H]2CCC[C@]23CCN[C@@H]3CC1

conformer	shape	relative energy (kcal/mol)
1	differs in other angles	0.00
2	differs in other angles	1.37
3	differs in other angles	4.50
4	differs in other angles	4.52
5	differs in other angles	6.68